**Calculated bond dissociation enthalpies (gas phase, 298.15 K, machine-learned potential, ±2 kJ/mol)**

CSc1ccc2cc(C(C)=O)oc2c1

bond: radicals formed; bond dissociation enthalpy (kJ/mol)
- C-S: [CH3] + CC(=O)c1cc2ccc([S])cc2o1; 279.4
- C-S: C[S] + CC(=O)c1cc2cc[c]cc2o1; 363.7
- C-C: CSc1ccc2c[c]oc2c1 + C[C]=O; 444.8
- C-C: CSc1ccc2cc([C]=O)oc2c1 + [CH3]; 363.5
- C-H: [CH2]Sc1ccc2cc(C(C)=O)oc2c1 + [H]; 393.9
- C-H: CSc1[c]cc2cc(C(C)=O)oc2c1 + [H]; 474.0
- C-H: CSc1c[c]c2cc(C(C)=O)oc2c1 + [H]; 475.9
- C-H: CSc1ccc2[c]c(C(C)=O)oc2c1 + [H]; 507.3
- C-H: [CH2]C(=O)c1cc2ccc(SC)cc2o1 + [H]; 401.6
- C-H: CSc1[c]c2oc(C(C)=O)cc2cc1 + [H]; 480.4

CC(C)C(C)(C)C

- C-C: [CH3] + C[CH]C(C)(C)C; 362.4
- C-C: C[CH]C + C[C](C)C; 343.9
- C-C: C[C](C)C(C)C + [CH3]; 358.8
- C-H: [CH2]C(C)C(C)(C)C + [H]; 422.1
- C-H: C[C](C)C(C)(C)C + [H]; 404.8
- C-H: [CH2]C(C)(C)C(C)C + [H]; 424.9

COC(=O)N1CCN(C(C)(C)C)CC1

- C-O: [CH3] + CC(C)(C)N1CCN(C([O])=O)CC1; 355.7
- C-O: C[O] + CC(C)(C)N1CCN([C]=O)CC1; 409.1
- C-N: CO[C]=O + CC(C)(C)N1CC[N]CC1; 408.2
- C-N: COC(=O)N1CC[N]CC1 + C[C](C)C; 319.3
- C-C: COC(=O)N1CCN([C](C)C)CC1 + [CH3]; 340.3
- C-H: [CH2]OC(=O)N1CCN(C(C)(C)C)CC1 + [H]; 414.3
- C-H: COC(=O)N1[CH]CN(C(C)(C)C)CC1 + [H]; 395.3
- C-H: COC(=O)N1C[CH]N(C(C)(C)C)CC1 + [H]; 387.3
- C-H: [CH2]C(C)(C)N1CCN(C(=O)OC)CC1 + [H]; 423.7

CP(C)c1ncn[nH]1

- C-P: [CH3] + C[P]c1ncn[nH]1; 300.0
- C-P: C[P]C + [c]1ncn[nH]1; 392.6
- C-H: [CH2]P(C)c1ncn[nH]1 + [H]; 417.0
- C-H: CP(C)c1n[c]n[nH]1 + [H]; 494.6
- N-H: CP(C)C1=NC=N[N]1 + [H]; 429.5